**Geometry, calculated (isolated molecules, Å, at the energy minimum)**

C[Si](C)(C)[C@H]1CC[C@H]2C[C@@H](C(F)(F)F)CC[C@H]2C1, C14H25F3Si:

Rotational constants (GHz): 1.030, 0.141, 0.135

43
C14H25F3Si
C 4.22 1.56 -0.57
Si 2.67 1.17 -1.52
C 3.07 -0.01 -2.92
C 1.94 2.74 -2.23
C 1.42 0.37 -0.36
C 1.19 1.21 0.92
C -0.21 1.01 1.50
C -0.67 -0.44 1.35
C -1.98 -0.68 2.11
C -2.64 -1.96 1.61
C -3.77 -2.39 2.51
F -4.36 -3.51 2.06
F -3.35 -2.66 3.75
F -4.72 -1.46 2.61
C -3.11 -1.80 0.16
C -2.27 -0.76 -0.58
C -0.81 -0.81 -0.15
C 0.07 0.08 -1.03
H 4.02 2.23 0.27
H 4.67 0.65 -0.16
H 4.97 2.04 -1.21
H 2.19 -0.26 -3.51
H 3.81 0.42 -3.59
H 3.49 -0.95 -2.53
H 2.67 3.24 -2.88
H 1.67 3.45 -1.45
H 1.05 2.53 -2.82
H 1.84 -0.60 -0.07
H 1.94 0.94 1.66
H 1.33 2.28 0.71
H -0.23 1.30 2.55
H -0.93 1.65 0.98
H 0.09 -1.08 1.79
H -1.78 -0.74 3.18
H -2.66 0.15 1.96
H -1.91 -2.78 1.67
H -3.06 -2.76 -0.35
H -4.16 -1.50 0.15
H -2.65 0.24 -0.39
H -2.35 -0.92 -1.66
H -0.45 -1.84 -0.28
H 0.20 -0.39 -2.01
H -0.45 1.03 -1.22

C[Si](C)(C)[C@H]1CC[C@H]2C[C@@H](C(F)(F)F)CC[C@@H]2C1, C14H25F3Si:

Rotational constants (GHz): 0.843, 0.165, 0.161

43
C14H25F3Si
C -2.31 1.25 3.61
Si -1.50 1.44 1.94
C -2.74 0.88 0.64
C -1.11 3.25 1.64
C 0.14 0.49 2.00
C 0.00 -1.04 2.10
C -0.28 -1.68 0.74
C 0.76 -1.30 -0.30
C 0.47 -1.94 -1.65
C 1.52 -1.56 -2.69
C 1.24 -2.21 -4.01
F 2.19 -1.92 -4.92
F 0.07 -1.83 -4.54
F 1.21 -3.55 -3.91
C 1.61 -0.04 -2.83
C 1.90 0.61 -1.48
C 0.86 0.22 -0.43
C 1.16 0.85 0.92
H -3.23 1.83 3.66
H -2.57 0.21 3.81
H -1.66 1.59 4.41
H -3.08 -0.14 0.82
H -3.61 1.53 0.69
H -2.34 0.93 -0.37
H -2.01 3.85 1.76
H -0.73 3.42 0.63
H -0.36 3.62 2.34
H 0.54 0.84 2.96
H -0.78 -1.32 2.81
H 0.94 -1.45 2.48
H -1.27 -1.38 0.38
H -0.31 -2.77 0.85
H 1.74 -1.65 0.05
H -0.52 -1.62 -2.00
H 0.43 -3.03 -1.54
H 2.49 -1.94 -2.37
H 0.66 0.34 -3.22
H 2.38 0.23 -3.55
H 2.88 0.29 -1.13
H 1.94 1.69 -1.59
H -0.12 0.59 -0.78
H 2.15 0.50 1.24
H 1.24 1.94 0.81

C#Cn1cnc(NC(=O)OC)n1, C6H6N4O2:

Rotational constants (GHz): 2.828, 0.454, 0.392

18
C6H6N4O2
C 0.86 0.14 -4.69
C 0.29 0.01 -3.64
N -0.39 -0.15 -2.48
C -1.69 -0.48 -2.31
N -1.98 -0.54 -1.04
C -0.79 -0.22 -0.45
N -0.74 -0.18 0.93
C 0.36 0.12 1.70
O 1.45 0.40 1.30
O -0.01 0.05 2.99
C 1.06 0.35 3.90
N 0.22 0.03 -1.26
H 1.38 0.26 -5.61
H -2.35 -0.67 -3.14
H -1.60 -0.39 1.40
H 1.87 -0.36 3.77
H 0.63 0.26 4.89
H 1.43 1.36 3.74

CC(=O)[C@H]1CCC=C[C@H]1P(C)C, C10H17OP:

Rotational constants (GHz): 0.912, 0.796, 0.557

29
C10H17OP
C -2.34 -1.03 -1.93
C -1.29 -1.66 -1.06
O -0.76 -2.71 -1.36
C -0.95 -0.94 0.24
C 0.07 -1.70 1.07
C 0.23 -1.06 2.45
C 0.27 0.44 2.38
C -0.07 1.14 1.29
C -0.50 0.52 0.00
P 0.73 0.71 -1.40
C 2.36 0.39 -0.62
C 0.81 2.55 -1.45
H -2.73 -1.77 -2.63
H -1.89 -0.22 -2.50
H -3.15 -0.61 -1.34
H -1.89 -0.88 0.80
H 1.03 -1.71 0.55
H -0.23 -2.74 1.16
H -0.60 -1.36 3.10
H 1.14 -1.42 2.93
H 0.56 0.97 3.28
H -0.01 2.22 1.33
H -1.36 1.08 -0.38
H 2.55 -0.68 -0.56
H 3.12 0.83 -1.26
H 2.44 0.83 0.38
H 1.13 2.99 -0.51
H 1.51 2.84 -2.23
H -0.17 2.95 -1.72